Conformers (computed, isolated molecules, atoms numbered as in the SMILES, hydrogens last, machine-learned potential, ±0.1 kcal/mol)

CC(C)(CC=O)c1nc(C[C@H]2CC[C@@H]3CCO[C@H]32)nc(Cl)c1O

conformer,shape,ΔE (kcal/mol)
1,C1-C2-C4-C5 59°; C2-C4-C5-O6 -134°; C1-C2-C7-N8 -3°; N8-C9-C10-C11 -46°; C9-C10-C11-C12 -171°,0.00
2,C1-C2-C4-C5 51°; C2-C4-C5-O6 -126°; C1-C2-C7-N8 -125°; N8-C9-C10-C11 -46°; C9-C10-C11-C12 -174°,1.18
3,C1-C2-C4-C5 51°; C2-C4-C5-O6 -123°; C1-C2-C7-N8 -123°; N8-C9-C10-C11 -99°; C9-C10-C11-C12 67°,1.76

CC(C)(CCl)c1nnnc2cc(C(F)F)nc(C#N)c12

conformer,shape,ΔE (kcal/mol)
1,C1-C2-C4-Cl5 70°; C1-C2-C6-N7 21°; C11-C12-C13-F14 -96°,0.00
2,C1-C2-C4-Cl5 -178°; C1-C2-C6-N7 -91°; C11-C12-C13-F14 65°,0.81
3,C1-C2-C4-Cl5 -62°; C1-C2-C6-N7 -117°; C11-C12-C13-F14 96°,1.06
4,C1-C2-C4-Cl5 -69°; C1-C2-C6-N7 -11°; C11-C12-C13-F14 -61°,2.21

C=CCN1C=CCC1

conformer,shape,ΔE (kcal/mol)
1,C1-C2-C3-N4 -123°; C2-C3-N4-C5 -167°,0.00
2,C1-C2-C3-N4 -123°; C2-C3-N4-C5 65°,0.22
3,C1-C2-C3-N4 -122°; C2-C3-N4-C5 -66°,0.96
4,C1-C2-C3-N4 -122°; C2-C3-N4-C5 57°,1.78
5,C1-C2-C3-N4 10°; C2-C3-N4-C5 -66°,2.00

C=CCc1ccc(CC(=O)O)s1

conformer,shape,ΔE (kcal/mol)
1,C1-C2-C3-C4 -119°; C2-C3-C4-C5 -129°; C6-C7-C8-C9 86°; C7-C8-C9-O10 -103°; C8-C9-O11-H22 -177°,0.00
2,C1-C2-C3-C4 4°; C2-C3-C4-C5 -97°; C6-C7-C8-C9 -104°; C7-C8-C9-O10 0°; C8-C9-O11-H22 -180°,0.14
3,C1-C2-C3-C4 4°; C2-C3-C4-C5 -96°; C6-C7-C8-C9 -104°; C7-C8-C9-O10 -100°; C8-C9-O11-H22 -177°,0.16
4,C1-C2-C3-C4 -117°; C2-C3-C4-C5 33°; C6-C7-C8-C9 -105°; C7-C8-C9-O10 3°; C8-C9-O11-H22 -180°,0.22
5,C1-C2-C3-C4 4°; C2-C3-C4-C5 -101°; C6-C7-C8-C9 74°; C7-C8-C9-O10 -100°; C8-C9-O11-H22 -177°,0.26

COc1ccc(CC(=O)O[C@H](C)CC(C)C)cc1

conformer,shape,ΔE (kcal/mol)
1,C1-O2-C3-C4 -178°; C5-C6-C7-C8 69°; C6-C7-C8-O9 -104°; C7-C8-O10-C11 -168°; C8-O10-C11-C12 -101°,0.00
2,C1-O2-C3-C4 179°; C5-C6-C7-C8 -72°; C6-C7-C8-O9 88°; C7-C8-O10-C11 173°; C8-O10-C11-C12 -103°,1.54
3,C1-O2-C3-C4 -1°; C5-C6-C7-C8 103°; C6-C7-C8-O9 95°; C7-C8-O10-C11 172°; C8-O10-C11-C12 -80°,1.95
4,C1-O2-C3-C4 1°; C5-C6-C7-C8 -87°; C6-C7-C8-O9 -4°; C7-C8-O10-C11 -180°; C8-O10-C11-C12 -85°,2.27
5,C1-O2-C3-C4 1°; C5-C6-C7-C8 -99°; C6-C7-C8-O9 -165°; C7-C8-O10-C11 179°; C8-O10-C11-C12 -84°,2.99

CO/C=N/OC(=O)CCC(C)=O

conformer,shape,ΔE (kcal/mol)
1,C1-O2-C3-N4 -1°; C3-N4-O5-C6 -166°; N4-O5-C6-O7 3°; O5-C6-C8-C9 -168°; C6-C8-C9-C10 67°,0.00
2,C1-O2-C3-N4 0°; C3-N4-O5-C6 174°; N4-O5-C6-O7 179°; O5-C6-C8-C9 -177°; C6-C8-C9-C10 68°,0.60
3,C1-O2-C3-N4 0°; C3-N4-O5-C6 180°; N4-O5-C6-O7 0°; O5-C6-C8-C9 180°; C6-C8-C9-C10 180°,0.98
4,C1-O2-C3-N4 0°; C3-N4-O5-C6 164°; N4-O5-C6-O7 -6°; O5-C6-C8-C9 166°; C6-C8-C9-C10 171°,1.08
5,C1-O2-C3-N4 -1°; C3-N4-O5-C6 -174°; N4-O5-C6-O7 180°; O5-C6-C8-C9 -79°; C6-C8-C9-C10 180°,2.68